# Isomers, calculated (gas phase, 298.15 K)

## C8H13NO2S (±2 kJ/mol)

{"isomer": "C=C[C@H](N/C=C\\SC)C(=O)OC", "enthalpy_above_the_lowest_of_these_kj_per_mol": 0}
{"isomer": "C=C[C@H](N/C=C\\[S@](C)=O)[C@@H]1CO1", "enthalpy_above_the_lowest_of_these_kj_per_mol": 195}
{"isomer": "C=C[C@H](N/C=C\\[C@H]1CO1)[S@](C)=O", "enthalpy_above_the_lowest_of_these_kj_per_mol": 202}

## C11H10N4OS (±1.1 kJ/mol)

{"isomer": "N#C[C@H]1CCC[C@@H]1Oc1ccnc2snnc12", "enthalpy_above_the_lowest_of_these_kj_per_mol": 0}
{"isomer": "N#C[C@H]1CCC[C@H]1Oc1ccnc2snnc12", "enthalpy_above_the_lowest_of_these_kj_per_mol": 2}

## C8H16N2O2 (±0.9 kJ/mol)

{"isomer": "CO[C@H]1NN(CCO)[C@@H]2CC[C@H]12", "enthalpy_above_the_lowest_of_these_kj_per_mol": 0}
{"isomer": "CO[C@H]1NN(CCO)[C@H]2CC[C@H]21", "enthalpy_above_the_lowest_of_these_kj_per_mol": 14}
{"isomer": "CO[C@H]1NN(CCO)[C@H]2CC[C@@H]21", "enthalpy_above_the_lowest_of_these_kj_per_mol": 114}

## C11H11NO3 (±3 kJ/mol)

{"isomer": "COc1ccc([C@H]2CC(=O)NC2=O)cc1", "enthalpy_above_the_lowest_of_these_kj_per_mol": 0}
{"isomer": "N#C[C@H](O)C(=O)OCCc1ccccc1", "enthalpy_above_the_lowest_of_these_kj_per_mol": 89}
{"isomer": "CC#CN[C@H](Oc1ccccc1)C(=O)O", "enthalpy_above_the_lowest_of_these_kj_per_mol": 236}

## C9H16N2O6S (±1.2 kJ/mol)

{"isomer": "CS(=O)(=O)[C@H]1CCC[C@H](N)[C@@H]2O[C@@]21N(O)C(=O)O", "enthalpy_above_the_lowest_of_these_kj_per_mol": 0}
{"isomer": "CS(=O)(=O)[C@H]1CCC[C@H](N)[C@H]2O[C@@]12N(O)C(=O)O", "enthalpy_above_the_lowest_of_these_kj_per_mol": 11}
{"isomer": "CS(=O)(=O)[C@H]1CCC[C@@H](N)[C@H]2O[C@@]12N(O)C(=O)O", "enthalpy_above_the_lowest_of_these_kj_per_mol": 18}
{"isomer": "CS(=O)(=O)[C@H]1CCC[C@H](N)[C@@H]2O[C@]21N(O)C(=O)O", "enthalpy_above_the_lowest_of_these_kj_per_mol": 83}

## C9H7NOS (±2 kJ/mol)

{"isomer": "CC(=O)c1cccc2scnc12", "enthalpy_above_the_lowest_of_these_kj_per_mol": 0}
{"isomer": "O=Cc1cccc2cc(S)[nH]c12", "enthalpy_above_the_lowest_of_these_kj_per_mol": 8}
{"isomer": "Oc1csc(-c2ccccc2)n1", "enthalpy_above_the_lowest_of_these_kj_per_mol": 11}
{"isomer": "N#CCC(=O)/C=C/c1cccs1", "enthalpy_above_the_lowest_of_these_kj_per_mol": 118}
{"isomer": "N#CCC(=C=O)Cc1cccs1", "enthalpy_above_the_lowest_of_these_kj_per_mol": 163}

## C10H21N3O3S (±1.1 kJ/mol)

{"isomer": "CC[C@H]1C[C@@H](S(C)(=O)=O)[C@H]2N[C@H](O)N[C@H]2[C@@H]1N", "enthalpy_above_the_lowest_of_these_kj_per_mol": 0}
{"isomer": "CC[C@H]1C[C@H](S(C)(=O)=O)[C@H]2N[C@H](O)N[C@H]2[C@H]1N", "enthalpy_above_the_lowest_of_these_kj_per_mol": 5}
{"isomer": "CC[C@H]1C[C@@H](S(C)(=O)=O)[C@H]2N[C@H](O)N[C@H]2[C@H]1N", "enthalpy_above_the_lowest_of_these_kj_per_mol": 6}
{"isomer": "CC[C@H]1C[C@H](S(C)(=O)=O)[C@@H]2N[C@@H](O)N[C@@H]2[C@@H]1N", "enthalpy_above_the_lowest_of_these_kj_per_mol": 10}

## C5H12N2 (±0.7 kJ/mol)

{"isomer": "CC[C@H]1N[C@@H]1CN", "enthalpy_above_the_lowest_of_these_kj_per_mol": 0}
{"isomer": "CC[C@H]1N[C@H]1CN", "enthalpy_above_the_lowest_of_these_kj_per_mol": 3}